Vibrations of C[Si](C)(C)[C@@H]1COC(=O)[C@@H]1c1ccc(F)cc1, C13H17FO2Si, calculated (isolated molecules, harmonic)

Vibrational wavenumbers, cm⁻¹: 48, 50, 63, 74, 108, 121, 139, 149, 161, 170, 184, 190, 210, 218, 227, 246, 294, 338, 384, 414, 425, 442, 512, 517, 593, 637, 642, 679, 684, 696, 702, 704, 733, 759, 770, 790, 818, 835, 848, 859, 865, 865, 888, 907, 957, 969, 981, 1029, 1035, 1060, 1080, 1116, 1176, 1182, 1216, 1230, 1239, 1266, 1271, 1289, 1291, 1293, 1299, 1318, 1331, 1357, 1401, 1451, 1456, 1459, 1461, 1469, 1473, 1476, 1530, 1553, 1642, 1659, 1845, 3002, 3024, 3026, 3029, 3045, 3101, 3102, 3105, 3107, 3110, 3120, 3123, 3128, 3177, 3182, 3215, 3216
Zero-point energy: 171.0 kcal/mol
Entropy at 298.15 K (vibrations below 60 cm^-1 counted as 60): 568.8 J/(mol K)
Rotational constants (GHz): 0.527, 0.356, 0.259